Computed positions (Å), relaxed molecules. Atoms in the order of the SMILES, hydrogens last

# C#CC(=O)C(=O)B(O)O

Bonds of each atom but hydrogen, with their lengths:
C1: C2 1.206, H10 1.062
C2: C1 1.206, C3 1.450
C3: C2 1.450, O4 1.209, C5 1.532
O4: C3 1.209
C5: C3 1.532, O6 1.220, B7 1.617
O6: C5 1.220
B7: C5 1.617, O8 1.346, O9 1.351
O8: B7 1.346, H11 0.961
O9: B7 1.351, H12 0.964

Angles: C1–C2–C3 180°, C2–C3–O4 123°, C2–C3–C5 116°, O4–C3–C5 121°, C3–C5–O6 118°, C3–C5–B7 124°, O6–C5–B7 118°, C5–B7–O8 122°, C5–B7–O9 115°, O8–B7–O9 122°

{"atoms": ["C", "C", "C", "O", "C", "O", "B", "O", "O", "H", "H", "H"],
 "positions": [[-1.036, 2.742, 1.786], [-0.524, 1.692, 1.485], [0.088, 0.431, 1.113], [0.738, -0.241, 1.88], [-0.152, -0.028, -0.329], [-0.903, 0.63, -1.03], [0.516, -1.348, -0.982], [1.388, -2.123, -0.311], [0.145, -1.614, -2.254], [-1.485, 3.666, 2.057], [1.698, -2.861, -0.843], [-0.473, -0.945, -2.571]]}

# C=CCSC(=O)CP(C)C

Bonds of each atom but hydrogen, with their lengths:
C1: C2 1.332, H11 1.082, H12 1.081
C2: C1 1.332, C3 1.492, H13 1.083
C3: C2 1.492, S4 1.814, H14 1.088, H15 1.089
S4: C3 1.814, C5 1.776
C5: S4 1.776, O6 1.211, C7 1.498
O6: C5 1.211
C7: C5 1.498, P8 1.865, H16 1.091, H17 1.090
P8: C7 1.865, C9 1.832, C10 1.837
C9: P8 1.832, H18 1.090, H19 1.088, H20 1.089
C10: P8 1.837, H21 1.089, H22 1.088, H23 1.090

Angles: C1–C2–C3 123°, C2–C3–S4 112°, C3–S4–C5 99°, S4–C5–O6 123°, S4–C5–C7 113°, O6–C5–C7 124°, C5–C7–P8 115°, C7–P8–C9 101°, C7–P8–C10 102°, C9–P8–C10 99°

{"atoms": ["C", "C", "C", "S", "C", "O", "C", "P", "C", "C", "H", "H", "H", "H", "H", "H", "H", "H", "H", "H", "H", "H", "H"],
 "positions": [[-3.249, 1.582, 0.775], [-1.921, 1.55, 0.68], [-1.149, 2.33, -0.331], [-0.311, 1.264, -1.536], [1.065, 0.741, -0.543], [1.245, 1.143, 0.585], [1.943, -0.262, -1.227], [1.729, -2.02, -0.643], [2.074, -1.835, 1.147], [-0.101, -2.168, -0.584], [-3.847, 2.19, 0.109], [-3.771, 1.004, 1.524], [-1.335, 0.939, 1.355], [-1.801, 2.976, -0.916], [-0.371, 2.93, 0.139], [2.984, 0.0, -1.032], [1.777, -0.253, -2.304], [1.854, -2.787, 1.63], [1.484, -1.047, 1.61], [3.131, -1.618, 1.296], [-0.572, -1.416, 0.048], [-0.514, -2.091, -1.588], [-0.341, -3.157, -0.193]]}

# CN(C)CNC(=O)[C@H](N)[C@H]1CO1

Bonds of each atom but hydrogen, with their lengths:
C1: N2 1.450, H13 1.100, H14 1.089, H15 1.090
N2: C1 1.450, C3 1.452, C4 1.441
C3: N2 1.452, H16 1.088, H17 1.089, H18 1.099
C4: N2 1.441, N5 1.460, H19 1.087, H20 1.088
N5: C4 1.460, C6 1.351, H21 1.006
C6: N5 1.351, O7 1.221, C8 1.536
O7: C6 1.221
C8: C6 1.536, N9 1.449, C10 1.507, H22 1.099
N9: C8 1.449, H23 1.014, H24 1.009
C10: C8 1.507, C11 1.459, O12 1.437, H25 1.084
C11: C10 1.459, O12 1.434, H26 1.083, H27 1.082
O12: C10 1.437, C11 1.434

Angles: C1–N2–C3 111°, C1–N2–C4 112°, C3–N2–C4 112°, N2–C4–N5 116°, C4–N5–C6 122°, N5–C6–O7 124°, N5–C6–C8 115°, O7–C6–C8 121°, C6–C8–N9 109°, C6–C8–C10 112°, N9–C8–C10 109°, C8–C10–C11 121°, C8–C10–O12 116°, C11–C10–O12 59°, C10–C11–O12 60°, C10–O12–C11 61°

C8 [C@H]: H22, N9, C10 anticlockwise seen from C6

{"atoms": ["C", "N", "C", "C", "N", "C", "O", "C", "N", "C", "C", "O", "H", "H", "H", "H", "H", "H", "H", "H", "H", "H", "H", "H", "H", "H", "H"],
 "positions": [[2.091, -0.596, 2.226], [1.011, -1.541, 2.017], [-0.194, -1.121, 2.709], [0.778, -1.809, 0.62], [0.345, -0.666, -0.178], [-0.952, -0.451, -0.487], [-1.863, -1.196, -0.163], [-1.232, 0.843, -1.266], [-2.553, 0.754, -1.855], [-0.221, 1.083, -2.357], [0.282, 2.425, -2.631], [1.095, 1.474, -1.931], [1.85, 0.418, 1.873], [2.313, -0.534, 3.29], [2.986, -0.941, 1.709], [-0.988, -1.845, 2.537], [0.011, -1.064, 3.777], [-0.553, -0.137, 2.376], [-0.001, -2.562, 0.531], [1.701, -2.188, 0.186], [1.018, 0.013, -0.492], [-1.13, 1.654, -0.532], [-3.085, 0.064, -1.337], [-3.037, 1.638, -1.812], [-0.237, 0.359, -3.163], [-0.068, 3.251, -2.024], [0.636, 2.675, -3.622]]}